# Computed acidities (isolated molecules, 298.15 K, machine-learned potential, ±0.5 kcal/mol)

## COP(OC)OCCCO

ion formed,atom,deprotonation enthalpy (kcal/mol)
COP(OC)OCCC[O-],O,369.9

## COP(OC)OCCN

ion formed,atom,deprotonation enthalpy (kcal/mol)
COP(OC)OCC[NH-],N,390.2

## COP(OC)OCCO

ion formed,atom,deprotonation enthalpy (kcal/mol)
COP(OC)OCC[O-],O,372.7